Reaction enthalpies from bond strengths, computed (isolated molecules, 298.15 K, bond dissociation enthalpies in kJ/mol, ±2 kJ/mol)

C=CC1CC(CC)C(=O)O1 + hydrogen sulfide, S -> C=CS + CCC1CCOC1=O; broken C-C in C=CC1CC(CC)C(=O)O1 415.7, S-H in hydrogen sulfide, S 380.5; formed C-S in C=CS 360.7, C-H in CCC1CCOC1=O 406.3; ΔH 796.2 - 767.0 = 29.2 kJ/mol

C=CC1CC(Cc2ccccc2)C(=O)O1 + chloromethane, CCl -> C=CC1CC(C)C(=O)O1 + chloromethylbenzene, ClCc1ccccc1; broken C-C in C=CC1CC(Cc2ccccc2)C(=O)O1 310.0, C-Cl in chloromethane, CCl 349.7; formed C-C in C=CC1CC(C)C(=O)O1 358.3, C-Cl in chloromethylbenzene, ClCc1ccccc1 299.6; ΔH 659.7 - 657.9 = 1.8 kJ/mol

C=CC1CC(N(C)C)OC1=O + hydrogen fluoride, F -> C=CC1CC(F)OC1=O + dimethylamine, CNC; broken C-N in C=CC1CC(N(C)C)OC1=O 348.9, F-H in hydrogen fluoride, F 570.3; formed C-F in C=CC1CC(F)OC1=O 493.4, N-H in dimethylamine, CNC 392.6; ΔH 919.2 - 886.0 = 33.2 kJ/mol